Computed reaction energies (gas phase, 298.15 K, ±1 kcal/mol):

| reaction | ΔH (kcal/mol) | ΔG (kcal/mol) |
| --- | --- | --- |
| c1ccc(Cc2coc(-c3ccccc3)n2)cc1 + ClCl (chlorine) ⇌ Clc1cccc(-c2nc(Cc3ccccc3)co2)c1 + Cl (hydrogen chloride) | -29.1 | -28.4 |
| c1ccc(Cc2coc(-c3ccccc3)n2)cc1 + ClCl (chlorine) ⇌ ClC(c1ccccc1)c1coc(-c2ccccc2)n1 + Cl (hydrogen chloride) | -27.3 | -26.6 |
| c1ccc(Cc2nc(-c3ccccc3)co2)cc1 + ClCl (chlorine) ⇌ Clc1ccccc1-c1coc(Cc2ccccc2)n1 + Cl (hydrogen chloride) | -28.7 | -27.7 |
| c1ccc(Cc2nc(-c3ccccc3)co2)cc1 + ClCl (chlorine) ⇌ ClC(c1ccccc1)c1nc(-c2ccccc2)co1 + Cl (hydrogen chloride) | -25.6 | -24.9 |
| c1ccc(Cc2nc(C3CC3)co2)cc1 + [H][H] (hydrogen) ⇌ CC(C)c1coc(Cc2ccccc2)n1 | -36.8 | -28.8 |
| c1ccc(Cc2nc(C3CC3)co2)cc1 + O[N+](=O)[O-] (nitric acid) ⇌ O=[N+]([O-])c1cccc(Cc2nc(C3CC3)co2)c1 + O (water) | -30.4 | -28.7 |